Enthalpies of isomers (computed, isolated molecules, 298.15 K)

C12H16N2O3Si (±0.3 kcal/mol)

isomer	relative enthalpy (kcal/mol)
C[Si](C)(C)/C=N\C(=O)Cc1ccc([N+](=O)[O-])cc1	0.0
C[Si](C)(C)/C=N/C(=O)Cc1ccc([N+](=O)[O-])cc1	0.0

C6H7NO2S (±0.2 kcal/mol)

isomer	relative enthalpy (kcal/mol)
N#C[C@H]1CSC[C@@H]1C(=O)O	0.0
N#C[C@H]1CSC[C@H]1C(=O)O	1.6

C13H15NOS2 (±0.3 kcal/mol)

isomer	relative enthalpy (kcal/mol)
O=C(c1cccnc1)[C@H]1CC[C@H]2SCC[C@@H]2S1	0.0
O=C(c1cccnc1)[C@H]1CC[C@@H]2SCC[C@H]2S1	0.5
O=C(c1cccnc1)[C@H]1CC[C@@H]2SCC[C@@H]2S1	1.1
O=C(c1cccnc1)[C@H]1CC[C@H]2SCC[C@H]2S1	1.3

C9H16F3O3P (±0.3 kcal/mol)

isomer	relative enthalpy (kcal/mol)
COP(=O)(OC)[C@H]1CCC[C@@H](C(F)(F)F)C1	0.0
COP(=O)(OC)[C@H]1CCC[C@H](C(F)(F)F)C1	0.2

C13H14N2 (±0.7 kcal/mol)

isomer	relative enthalpy (kcal/mol)
CC(C)c1ncc(-c2ccccc2)cn1	0.0
CC(C)c1cnc(-c2ccccc2)cn1	3.3
Cc1ccc(-c2ncccc2CN)cc1	4.8
CN(C)c1ccncc1-c1ccccc1	14.9
C#Cc1cc[nH]c1C#C[C@H]1CCCCN1	83.9

C6H5FN2O2 (±0.5 kcal/mol)

isomer	relative enthalpy (kcal/mol)
CC(=O)Oc1ccnc(F)n1	0.0
CC(=O)Oc1cnc(F)cn1	9.6
C=Cc1nc(C(N)=O)oc1F	22.2
O=[N+]([O-])Cc1ccc(F)nc1	69.6